Heats of reaction (calculated, gas phase, 298.15 K, from a machine-learned potential, ±3 kJ/mol)

| reaction | type | heat of reaction (kJ/mol) |
| --- | --- | --- |
| C=Cc1cccc(C(=O)OCCO)c1 + Br = O=C(OCCO)c1cccc(CCBr)c1 | addition of hydrogen bromide to the C=C bond | -62 |
| O=CCC(=O)B(O)O + CO = COC(O)CC(=O)B(O)O | addition of methanol to the carbonyl group | -59 |
| NC(C(=O)OCCc1ccccc1)C1CC1 + C = CC(N)C1CC1 + O=COCCc1ccccc1 | exchange of groups with methane | 35 |
| N=C(N)CC1CC1 + ClCl = N=C(N)CC1(Cl)CC1 + Cl | chlorination of a saturated carbon | -124 |
| C=C(C)CC(CO)C1CC1 + Br = CC(C)(Br)CC(CO)C1CC1 | addition of hydrogen bromide to the C=C bond | -75 |
| CCC(N)C(=O)NCCl + ClCl = CC(Cl)C(N)C(=O)NCCl + Cl | chlorination of a saturated carbon | -133 |
| CC(C)c1csc(-c2ccccc2)n1 + ClCl = CC(C)(Cl)c1csc(-c2ccccc2)n1 + Cl | chlorination of a saturated carbon | -134 |
| N#CCC(N)c1ccco1 + ClCl = N#CCC(N)c1ccc(Cl)o1 + Cl | chlorination of the aromatic ring | -110 |